Geometry, computed (gas phase, Å, at the energy minimum)

**CC(=O)NC/C=C/CF, C6H10FNO**

19
CC(=O)NC/C=C/CF C6H10FNO
C -2.335 -2.416 0.471
O -2.631 -0.245 -0.484
C -1.988 -0.963 0.261
H -3.391 -2.485 0.718
H 3.143 2.458 -1.494
H 0.028 1.198 1.691
H -1.747 -2.887 1.255
C -0.411 0.840 0.761
H -0.335 -1.170 1.440
F 3.953 0.697 -0.999
H -1.273 1.460 0.520
H 2.395 1.024 -2.234
N -0.916 -0.505 0.964
C 2.814 1.434 -1.316
C 0.595 0.899 -0.347
H 0.259 0.538 -1.314
C 1.837 1.358 -0.198
H 2.177 1.711 0.769
H -2.176 -2.947 -0.465

Rotational constants (GHz): 3.884, 0.555, 0.536

**CC(=O)NC/C=C/CNC(C)=O, C8H14N2O2**

26
CC(=O)NC/C=C/CNC(C)=O C8H14N2O2
H -1.792 -1.440 0.124
H 0.557 -2.679 4.627
H -0.610 -3.960 4.333
H -0.541 2.681 -4.633
H 0.619 3.965 -4.329
O -0.736 3.412 -2.055
H 1.591 1.359 -2.502
H 0.448 2.601 -0.100
O 0.737 -3.412 2.050
N -0.994 -1.963 1.968
C 0.145 2.794 -2.627
C 0.812 1.680 -0.552
H -1.165 0.725 -0.698
H -0.459 -2.603 0.097
H -1.168 -2.284 4.481
H 1.780 1.436 -0.117
H -1.593 -1.365 2.506
C -0.141 -2.794 2.626
C -0.369 -2.923 4.112
H 1.184 2.291 -4.476
C -0.821 -1.683 0.553
C 0.150 -0.568 0.311
C 0.380 2.926 -4.112
H 1.154 -0.723 0.693
N 0.993 1.961 -1.966
C -0.162 0.567 -0.314

Rotational constants (GHz): 3.168, 0.256, 0.252